Calculated tautomeric equilibria (isolated molecules, 298.15 K, ±0.4 to 0.8 kcal/mol):

tautomer A: tautomer B | ΔH (A to B) (kcal/mol) | ΔG (A to B) (kcal/mol) | B at equilibrium (%)
CN(C)C1CCCC(C(=O)O)C1: CN(C)C1CCCC(=C(O)O)C1 | 25.7 | 24.9 | <1
COC(=O)CC(=O)Nc1cccc(C(C)(C)C)c1: COC(O)=CC(O)=Nc1cccc(C(C)(C)C)c1 | 22.6 | 23.4 | <1
COC(=O)CC(=O)Nc1cccc(C(C)(C)C)c1: COC(=O)CC(O)=Nc1cccc(C(C)(C)C)c1 | 12.3 | 12.6 | <1
COC(=O)CC(=O)Nc1cccc(C(C)(C)C)c1: COC(=O)C=C(O)Nc1cccc(C(C)(C)C)c1 | 8.3 | 9.0 | <1
COC(=O)CC(=O)Nc1cccc(C(C)(C)C)c1: COC(O)=CC(=O)Nc1cccc(C(C)(C)C)c1 | 11.2 | 11.9 | <1
O=C(CCc1ccccc1)OP(=O)(O)O: O=P(O)(O)OC(O)=CCc1ccccc1 | 23.9 | 22.0 | <1
CC(C)c1coc(C(N)=O)n1: CC(C)c1coc(C(=N)O)n1 | 12.8 | 13.2 | <1
O=C(CO)Nc1cccc(C(F)(F)F)c1: OCC(O)=Nc1cccc(C(F)(F)F)c1 | 11.6 | 12.2 | <1
O=C(CO)Nc1cccc(C(F)(F)F)c1: OC=C(O)Nc1cccc(C(F)(F)F)c1 | 23.2 | 23.6 | <1
O=C(CO)Nc1cccc(C(F)(F)F)c1: O=CC(O)Nc1cccc(C(F)(F)F)c1 | 16.6 | 17.2 | <1
COCCC(=O)OC(=O)COC(F)(F)F: COCC=C(O)OC(=O)COC(F)(F)F | 17.3 | 16.5 | <1
COCCC(=O)OC(=O)COC(F)(F)F: COCCC(=O)OC(O)=COC(F)(F)F | 17.3 | 17.1 | <1
COCCC(=O)OC(=O)COC(F)(F)F: COCC=C(O)OC(O)=COC(F)(F)F | 40.6 | 40.1 | <1
COc1cccc2cc(OC(C)=O)[nH]c12: C=C(O)Oc1cc2cccc(OC)c2[nH]1 | 26.1 | 26.6 | <1
C=CC(CC(=O)O)CC(C=C)C(F)(F)F: C=CC(C=C(O)O)CC(C=C)C(F)(F)F | 24.3 | 23.9 | <1
CC(=O)OCC(=O)N(C)CCl: C=C(O)OC=C(O)N(C)CCl | 45.3 | 46.1 | <1
CC(=O)OCC(=O)N(C)CCl: C=C(O)OCC(=O)N(C)CCl | 26.2 | 27.0 | <1
CC(=O)OCC(=O)N(C)CCl: CC(=O)OC=C(O)N(C)CCl | 20.0 | 20.0 | <1
CC(=O)COC(=O)C(O)C(F)(F)F: CC(O)=COC(O)C(=O)C(F)(F)F | 29.3 | 29.5 | <1
CC(=O)COC(=O)C(O)C(F)(F)F: C=C(O)COC(O)C(=O)C(F)(F)F | 32.0 | 32.5 | <1
CC(=O)COC(=O)C(O)C(F)(F)F: C=C(O)COC(O)=C(O)C(F)(F)F | 38.0 | 38.5 | <1
CC(=O)COC(=O)C(O)C(F)(F)F: C=C(O)COC(=O)C(O)C(F)(F)F | 10.7 | 11.6 | <1
COC(=O)CC(=O)C=CCOC(C)=O: COC(O)=CC(=O)C=CCOC(C)=O | 8.4 | 9.2 | <1
COC(=O)CC(=O)C=CCOC(C)=O: C=C(O)OCC=CC(=O)CC(=O)OC | 27.7 | 27.6 | <1
COC(=O)CC(=O)C=CCOC(C)=O: COC(=O)C=C(O)C=CCOC(C)=O | -3.2 | -3.3 | >99
COC(=O)CC(=O)C=CCOC(C)=O: C=C(O)OCC=CC(=O)C=C(O)OC | 33.8 | 34.7 | <1
CSc1cc(O)on1: CSc1cc(=O)o[nH]1 | 1.4 | 1.3 | 10
CSc1cc(O)on1: CSC1=NOC(=O)C1 | -6.9 | -6.9 | >99